**Electron affinities of radicals, calculated (gas phase, 298.15 K, ±0.4 kcal/mol)**

| radical | anion | electron affinity (kcal/mol) |
| --- | --- | --- |
| CC=CC([O])=O | CC=CC(=O)[O-] | 77.1 |